## Geometry and vibrations, computed (isolated molecules, Å, at the energy minimum)

### CC(=O)[C@H]1CCC[C@@H](N)N1, C7H14N2O

Harmonic vibrations (cm^-1): 54, 104, 133, 153, 181, 262, 300, 301, 330, 367, 426, 482, 504, 561, 591, 618, 771, 844, 856, 873, 891, 914, 956, 976, 986, 1022, 1065, 1076, 1126, 1158, 1161, 1178, 1214, 1217, 1262, 1308, 1329, 1336, 1362, 1374, 1382, 1392, 1410, 1431, 1469, 1476, 1485, 1490, 1493, 1502, 1663, 1776, 3005, 3017, 3018, 3025, 3027, 3042, 3076, 3084, 3094, 3113, 3163, 3487, 3492, 3579
Zero-point energy: 134.1 kcal/mol
Entropy at 298.15 K (vibrations below 60 cm^-1 counted as 60): 413.7 J/(mol K)
Rotational constants (GHz): 2.282, 0.887, 0.722

24
CC(=O)[C@H]1CCC[C@@H](N)N1 C7H14N2O
C -0.136 -3.326 -0.186
C 0.304 -2.006 -0.756
O 1.068 -1.924 -1.692
C -0.222 -0.754 -0.078
C 0.761 -0.372 1.042
C 0.370 0.966 1.658
C 0.243 2.036 0.582
C -0.734 1.593 -0.498
N -0.846 2.615 -1.511
N -0.397 0.289 -1.074
H -0.095 -3.309 0.903
H -1.177 -3.495 -0.468
H 0.480 -4.130 -0.577
H -1.197 -0.970 0.371
H 0.795 -1.153 1.805
H 1.760 -0.296 0.602
H -0.589 0.860 2.174
H 1.102 1.262 2.410
H -0.092 2.982 1.007
H 1.219 2.210 0.116
H -1.720 1.473 -0.036
H -1.420 2.274 -2.273
H 0.067 2.823 -1.897
H 0.455 0.353 -1.623

### CC(=O)[C@H]1CCC[C@H](O)N1, C7H13NO2

Harmonic vibrations (cm^-1): 62, 104, 158, 176, 196, 250, 301, 318, 371, 421, 437, 471, 536, 554, 616, 710, 727, 790, 849, 882, 921, 934, 966, 994, 1011, 1065, 1082, 1110, 1126, 1166, 1179, 1217, 1241, 1263, 1296, 1325, 1363, 1369, 1380, 1395, 1397, 1403, 1428, 1474, 1477, 1485, 1491, 1502, 1508, 1767, 2917, 3034, 3045, 3046, 3047, 3061, 3090, 3098, 3114, 3117, 3164, 3554, 3835
Zero-point energy: 126.4 kcal/mol
Entropy at 298.15 K (vibrations below 60 cm^-1 counted as 60): 406.8 J/(mol K)
Rotational constants (GHz): 2.350, 0.939, 0.768

23
CC(=O)[C@H]1CCC[C@H](O)N1 C7H13NO2
C -2.031 -2.044 1.130
C -1.564 -1.423 -0.160
O -1.965 -1.811 -1.236
C -0.605 -0.252 -0.062
C 0.497 -0.417 0.979
C 1.383 0.826 0.975
C 1.918 1.112 -0.424
C 0.789 1.177 -1.438
O 0.065 2.381 -1.154
N 0.004 -0.021 -1.354
H -2.299 -1.277 1.856
H -1.220 -2.630 1.564
H -2.879 -2.692 0.935
H -1.234 0.597 0.260
H 0.068 -0.568 1.970
H 1.088 -1.301 0.725
H 0.798 1.682 1.317
H 2.211 0.701 1.673
H 2.466 2.053 -0.443
H 2.596 0.315 -0.733
H 1.192 1.232 -2.451
H -0.609 2.487 -1.829
H -0.670 -0.129 -2.100

### CC(=O)[C@H]1CCC[C@H](S)N1, C7H13NOS

Harmonic vibrations (cm^-1): 56, 98, 123, 170, 214, 231, 274, 307, 324, 360, 399, 455, 480, 518, 574, 681, 718, 786, 798, 865, 867, 923, 940, 952, 977, 1005, 1052, 1079, 1098, 1123, 1164, 1185, 1215, 1237, 1290, 1306, 1328, 1342, 1367, 1373, 1388, 1390, 1397, 1470, 1482, 1486, 1494, 1497, 1504, 1768, 2695, 3003, 3012, 3017, 3040, 3043, 3056, 3086, 3104, 3107, 3115, 3161, 3525
Zero-point energy: 123.1 kcal/mol
Entropy at 298.15 K (vibrations below 60 cm^-1 counted as 60): 419.2 J/(mol K)
Rotational constants (GHz): 1.915, 0.790, 0.646

23
CC(=O)[C@H]1CCC[C@H](S)N1 C7H13NOS
C 2.012 -1.500 -1.412
C 1.629 -0.213 -0.726
O 2.411 0.382 -0.017
C 0.226 0.343 -0.995
C -0.870 -0.709 -0.825
C -1.074 -1.038 0.648
C -1.371 0.238 1.429
C -0.256 1.249 1.220
S -0.541 2.803 2.099
N -0.097 1.521 -0.206
H 1.571 -2.340 -0.872
H 1.633 -1.533 -2.433
H 3.092 -1.604 -1.404
H 0.246 0.647 -2.047
H -1.792 -0.293 -1.234
H -0.631 -1.602 -1.401
H -0.173 -1.509 1.054
H -1.886 -1.755 0.767
H -2.308 0.677 1.077
H -1.475 0.034 2.493
H 0.666 0.867 1.675
H -1.650 3.125 1.421
H 0.637 2.211 -0.312

### CC(=O)[C@H]1CCC[C@@H](S)N1, C7H13NOS

Harmonic vibrations (cm^-1): 53, 121, 143, 145, 176, 236, 263, 290, 334, 344, 388, 456, 487, 514, 558, 623, 738, 788, 799, 868, 885, 925, 940, 963, 990, 1003, 1058, 1081, 1127, 1160, 1167, 1189, 1220, 1234, 1291, 1302, 1323, 1332, 1364, 1378, 1384, 1392, 1402, 1461, 1473, 1481, 1484, 1491, 1500, 1772, 2696, 2868, 2935, 3023, 3041, 3044, 3046, 3085, 3098, 3106, 3117, 3165, 3542
Zero-point energy: 122.7 kcal/mol
Entropy at 298.15 K (vibrations below 60 cm^-1 counted as 60): 421.1 J/(mol K)
Rotational constants (GHz): 1.900, 0.716, 0.540

23
CC(=O)[C@H]1CCC[C@@H](S)N1 C7H13NOS
C 1.825 -2.507 0.592
C 0.738 -2.000 -0.318
O 0.421 -2.590 -1.327
C 0.009 -0.732 0.099
C 0.906 0.362 0.668
C 0.052 1.566 1.055
C -0.827 2.024 -0.106
C -1.634 0.858 -0.658
S -2.675 1.320 -2.062
N -0.721 -0.202 -1.034
H 1.505 -2.483 1.633
H 2.700 -1.862 0.506
H 2.092 -3.518 0.303
H -0.670 -1.056 0.914
H 1.633 0.646 -0.097
H 1.453 -0.003 1.537
H 0.684 2.387 1.394
H -0.586 1.288 1.900
H -0.203 2.411 -0.915
H -1.501 2.820 0.208
H -2.361 0.535 0.105
H -1.657 1.682 -2.853
H -1.184 -0.945 -1.542

### CC(=O)[C@H]1CCCCN1, C7H13NO

Harmonic vibrations (cm^-1): 62, 126, 171, 198, 255, 304, 331, 414, 441, 456, 523, 563, 625, 768, 794, 846, 861, 910, 935, 947, 989, 1018, 1069, 1081, 1106, 1144, 1174, 1176, 1218, 1251, 1284, 1300, 1328, 1364, 1369, 1378, 1390, 1402, 1409, 1474, 1474, 1485, 1488, 1491, 1498, 1511, 1769, 2853, 2928, 3019, 3037, 3042, 3046, 3080, 3090, 3092, 3096, 3117, 3164, 3556
Zero-point energy: 123.4 kcal/mol
Entropy at 298.15 K (vibrations below 60 cm^-1 counted as 60): 384.3 J/(mol K)
Rotational constants (GHz): 3.165, 1.143, 0.889

22
CC(=O)[C@H]1CCCCN1 C7H13NO
C -2.239 -1.982 -0.303
C -0.735 -1.914 -0.323
O -0.053 -2.916 -0.344
C -0.094 -0.538 -0.367
C -0.752 0.499 0.540
C -0.040 1.840 0.381
C 1.463 1.697 0.594
C 2.023 0.598 -0.296
N 1.306 -0.637 -0.027
H -2.670 -1.291 -1.028
H -2.557 -2.997 -0.515
H -2.603 -1.686 0.682
H -0.246 -0.197 -1.412
H -1.810 0.607 0.298
H -0.672 0.151 1.573
H -0.458 2.573 1.073
H -0.224 2.216 -0.630
H 1.663 1.434 1.635
H 1.968 2.641 0.386
H 3.080 0.437 -0.086
H 1.935 0.908 -1.350
H 1.716 -1.441 -0.480

### CC(=O)N[C@H]1CCC[C@H](C#N)N1, C8H13N3O

Harmonic vibrations (cm^-1): 36, 52, 68, 84, 115, 149, 226, 263, 301, 338, 363, 404, 447, 480, 512, 526, 596, 613, 656, 688, 806, 832, 870, 880, 922, 963, 980, 1002, 1026, 1060, 1077, 1097, 1130, 1157, 1180, 1210, 1236, 1265, 1297, 1320, 1358, 1360, 1368, 1385, 1396, 1406, 1420, 1479, 1480, 1490, 1494, 1499, 1506, 1540, 1753, 2277, 3024, 3037, 3043, 3055, 3056, 3083, 3097, 3107, 3111, 3134, 3160, 3510, 3630
Zero-point energy: 133.6 kcal/mol
Entropy at 298.15 K (vibrations below 60 cm^-1 counted as 60): 458.1 J/(mol K)
Rotational constants (GHz): 1.732, 0.538, 0.499

25
CC(=O)N[C@H]1CCC[C@H](C#N)N1 C8H13N3O
C 0.404 3.377 -2.004
C 0.076 2.500 -0.822
O -0.537 2.912 0.145
N 0.512 1.210 -0.914
C 0.143 0.217 0.065
C -1.210 -0.414 -0.225
C -1.499 -1.543 0.757
C -0.372 -2.567 0.717
C 0.975 -1.892 0.972
C 1.051 -1.424 2.378
N 1.114 -1.024 3.462
N 1.183 -0.810 0.017
H -0.493 3.490 -2.612
H 1.201 2.971 -2.623
H 0.686 4.360 -1.638
H 0.856 0.870 -1.795
H 0.099 0.730 1.032
H -1.193 -0.803 -1.246
H -1.970 0.364 -0.167
H -1.589 -1.137 1.767
H -2.448 -2.022 0.520
H -0.319 -3.028 -0.269
H -0.527 -3.354 1.454
H 1.779 -2.615 0.835
H 2.078 -0.368 0.193